# Bonds broken and formed (computed, gas phase, 298.15 K, bond dissociation enthalpies in kJ/mol, from a machine-learned potential, ±2 kJ/mol)

2-allylfuran (C=CCc1ccco1) + chloromethane (CCl) → 1-butene (C=CCC) + 2-chlorofuran (Clc1ccco1); broken C-C in 2-allylfuran (C=CCc1ccco1) 405.9, C-Cl in chloromethane (CCl) 349.7; formed C-C in 1-butene (C=CCC) 313.6, C-Cl in 2-chlorofuran (Clc1ccco1) 423.1; ΔH 755.6 - 736.7 = 18.9 kJ/mol

C=CCC(C)CC(C)=O + methane (C) → CCC(C)CC(C)=O + ethylene (C=C); broken C-C in C=CCC(C)CC(C)=O 422.5, C-H in methane (C) 438.0; formed C-C in CCC(C)CC(C)=O 373.0, C-H in ethylene (C=C) 462.1; ΔH 860.5 - 835.1 = 25.4 kJ/mol

C#CCCCC(=O)OC + water (O) → COC(=O)O + C#CCCC; broken C-C in C#CCCCC(=O)OC 396.1, O-H in water (O) 496.4; formed C-O in COC(=O)O 468.3, C-H in C#CCCC 425.1; ΔH 892.5 - 893.4 = -0.9 kJ/mol

COC(C)CCC(N)=O + ammonia (N) → methylamine (CN) + CC(O)CCC(N)=O; broken C-O in COC(C)CCC(N)=O 347.8, N-H in ammonia (N) 448.6; formed C-N in methylamine (CN) 352.4, O-H in CC(O)CCC(N)=O 444.8; ΔH 796.4 - 797.2 = -0.8 kJ/mol

NC(CF)CCl + hydrogen chloride (Cl) → NC(Cl)CF + chloromethane (CCl); broken C-C in NC(CF)CCl 337.6, Cl-H in hydrogen chloride (Cl) 431.1; formed C-Cl in NC(Cl)CF 332.8, C-H in chloromethane (CCl) 414.8; ΔH 768.7 - 747.6 = 21.1 kJ/mol